Computed geometry and vibrations (isolated molecules, Å, at the energy minimum)

CC(=O)[C@H]1CN[C@@]2(C[Si](C)(C)[C@H](Cl)S(C)(=O)=O)C[C@@H](S)[C@H]2C1, C14H26ClNO3S2Si:

Frequencies (harmonic, cm-1): 16, 29, 37, 43, 50, 59, 77, 94, 102, 124, 140, 144, 153, 156, 170, 183, 190, 192, 199, 220, 224, 234, 238, 253, 273, 281, 297, 304, 321, 332, 365, 370, 391, 442, 487, 497, 502, 522, 590, 603, 607, 630, 645, 675, 696, 706, 715, 742, 756, 774, 782, 800, 806, 816, 836, 849, 859, 872, 877, 882, 906, 946, 973, 978, 980, 992, 1001, 1012, 1031, 1033, 1076, 1102, 1106, 1114, 1133, 1138, 1166, 1180, 1192, 1202, 1228, 1231, 1240, 1258, 1272, 1284, 1292, 1298, 1301, 1315, 1339, 1348, 1350, 1372, 1373, 1376, 1394, 1408, 1446, 1453, 1457, 1459, 1462, 1464, 1472, 1472, 1479, 1484, 1502, 1509, 1512, 1770, 2692, 3010, 3026, 3032, 3034, 3037, 3040, 3044, 3051, 3054, 3059, 3065, 3088, 3098, 3106, 3109, 3113, 3114, 3118, 3125, 3131, 3136, 3163, 3167, 3188, 3504
Zero-point energy: 10.627 eV
Entropy at 298.15 K (vibrations below 60 cm^-1 counted as 60): 730.3 J/(mol K)
Rotational constants (GHz): 0.296, 0.134, 0.112

48
CC(=O)[C@H]1CN[C@@]2(C[Si](C)(C)[C@H](Cl)S(C)(=O)=O)C[C@@H](S)[C@H]2C1 C14H26ClNO3S2Si
H 1.438 4.676 -1.513
H 1.423 2.211 -0.696
H 0.020 0.415 4.039
H -0.129 -0.864 -2.018
C -0.299 1.055 -1.371
H 3.122 0.068 -0.486
H -2.124 -0.100 0.429
H 0.712 -2.835 -1.028
C 1.060 -0.714 -0.390
C 1.745 4.141 -2.414
C -0.173 -0.644 3.868
Cl -1.935 1.644 2.017
O -3.699 -2.038 1.454
H 1.650 0.393 -3.117
H -1.043 -0.930 4.459
H 0.231 -3.362 1.983
C 1.485 -2.183 -0.620
H -1.472 -3.215 2.439
H 1.679 4.805 -3.270
O 0.028 2.905 -3.503
H -5.770 -0.204 1.918
Si -0.467 -1.005 2.068
N -0.159 -0.388 -1.124
H 0.866 0.820 1.124
S -3.557 -0.789 2.145
H -0.805 1.519 -0.524
H -4.746 1.254 2.074
C 2.585 -1.725 -1.607
H 2.981 1.352 -2.483
C 0.839 2.953 -2.604
H 1.898 -2.648 0.272
C 2.062 0.830 -2.206
H 3.087 -1.565 -3.944
O -3.526 -0.765 3.577
C -0.698 -2.827 1.778
S 2.129 -2.226 -3.283
H -0.937 1.180 -2.244
C 2.334 -0.249 -1.173
H 0.690 -1.209 4.223
C 0.945 -0.271 1.062
H 1.875 -0.527 1.582
C 1.023 1.802 -1.629
H 3.583 -2.097 -1.390
H -4.815 0.358 0.518
H -1.005 -3.036 0.754
C -4.850 0.284 1.601
C -2.055 -0.069 1.516
H 2.775 3.820 -2.260

CC(=O)[C@H]1CN[C@]2(NO)CCN[C@H]12, C8H15N3O2:

Frequencies (harmonic, cm-1): 39, 50, 119, 140, 155, 164, 198, 240, 279, 302, 317, 365, 406, 428, 446, 551, 585, 596, 614, 625, 713, 769, 824, 874, 884, 901, 912, 945, 956, 963, 988, 1007, 1018, 1035, 1069, 1094, 1097, 1130, 1136, 1170, 1195, 1200, 1237, 1248, 1256, 1276, 1298, 1326, 1336, 1353, 1360, 1382, 1393, 1410, 1442, 1465, 1477, 1482, 1485, 1492, 1508, 1535, 1767, 3001, 3038, 3055, 3059, 3061, 3071, 3104, 3108, 3123, 3130, 3162, 3452, 3516, 3542, 3841
Zero-point energy: 6.589 eV
Entropy at 298.15 K (vibrations below 60 cm^-1 counted as 60): 458.8 J/(mol K)
Rotational constants (GHz): 1.274, 0.629, 0.502

28
CC(=O)[C@H]1CN[C@]2(NO)CCN[C@H]12 C8H15N3O2
O 0.561 1.250 2.977
C -1.060 0.124 -2.069
C -0.386 -1.240 -1.915
C 0.095 1.653 1.932
H -1.309 2.968 2.870
C -0.925 2.757 1.877
H -2.437 -0.071 -0.590
H 0.572 -2.202 1.138
N -1.585 0.457 -0.734
H -1.139 -2.029 -1.892
N 1.600 -0.541 -0.627
C 1.781 0.277 0.572
H 0.343 -1.457 -2.692
H -0.317 0.873 -2.347
N 0.172 -2.367 0.217
H -1.050 -0.460 1.085
C -0.573 -0.036 0.198
H 2.645 0.930 0.469
H 0.459 1.803 -0.173
O 1.107 -3.292 -0.375
H 2.300 -1.263 -0.741
H -1.727 2.487 1.189
H 1.898 -0.297 1.498
H 0.549 -4.040 -0.597
H -1.858 0.146 -2.806
H -0.449 3.652 1.472
C 0.467 1.037 0.605
C 0.267 -1.120 -0.541

CC(=O)[C@H]1CN[C@]2(S)[C@H]3CC[C@@H]3CCN[C@H]2C1, C13H22N2OS:

Frequencies (harmonic, cm-1): 40, 48, 76, 104, 115, 133, 162, 178, 205, 218, 229, 252, 265, 303, 312, 347, 364, 399, 404, 409, 469, 484, 522, 537, 554, 579, 602, 641, 672, 719, 763, 799, 810, 831, 854, 878, 912, 917, 931, 936, 951, 965, 974, 993, 1010, 1038, 1064, 1080, 1096, 1110, 1128, 1143, 1154, 1167, 1178, 1193, 1201, 1207, 1217, 1234, 1238, 1252, 1262, 1265, 1282, 1295, 1299, 1307, 1322, 1340, 1348, 1362, 1380, 1384, 1391, 1393, 1416, 1420, 1476, 1484, 1488, 1490, 1493, 1495, 1506, 1511, 1516, 1521, 1763, 2717, 2996, 3013, 3016, 3018, 3024, 3033, 3039, 3042, 3046, 3059, 3062, 3067, 3091, 3096, 3104, 3118, 3119, 3132, 3162, 3528, 3530
Zero-point energy: 9.286 eV
Entropy at 298.15 K (vibrations below 60 cm^-1 counted as 60): 538.1 J/(mol K)
Rotational constants (GHz): 0.832, 0.276, 0.240

39
CC(=O)[C@H]1CN[C@]2(S)[C@H]3CC[C@@H]3CCN[C@H]2C1 C13H22N2OS
H -0.860 0.804 -1.943
S 0.863 -1.093 -1.949
C -2.211 -2.904 1.557
N 1.089 -1.219 0.823
C 3.119 2.213 -1.119
C 1.590 2.006 -1.224
H -3.590 -1.688 2.687
H 1.735 1.231 0.768
H 3.358 0.079 -1.553
C -1.675 -0.816 0.265
O -1.915 -4.068 1.394
N -1.130 1.166 -1.038
H -1.865 -1.357 -0.667
H 0.544 -2.951 1.828
H -1.442 2.984 -0.093
H -0.018 -2.075 -1.735
H 3.974 0.470 0.069
H -1.134 -1.235 2.292
C 1.759 0.828 -0.250
H 2.037 -1.554 0.708
H 3.650 2.529 -2.014
H 3.366 2.883 -0.295
C 0.172 -2.335 1.011
C 0.763 -0.315 -0.253
C -1.204 -1.791 1.350
C -0.865 2.597 -0.934
H -2.611 -0.332 0.543
H -0.542 0.866 0.925
H -4.147 -2.141 1.083
H 0.100 -2.988 0.133
C 0.607 3.071 -0.802
C -3.607 -2.500 1.961
C 3.237 0.730 -0.688
H 0.742 3.980 -1.392
H -1.299 3.038 -1.831
C -0.646 0.281 0.004
H 0.824 3.338 0.236
H -4.129 -3.362 2.366
H 1.359 1.632 -2.224

CC(=O)[C@H]1CN[C@]2(S)[C@@H](C1)NCC[C@@H]1CC[C@H]12, C13H22N2OS:

Frequencies (harmonic, cm-1): 46, 54, 82, 116, 130, 145, 154, 176, 192, 211, 245, 249, 277, 298, 311, 333, 348, 363, 410, 437, 487, 505, 519, 541, 577, 595, 610, 614, 667, 688, 732, 805, 809, 837, 854, 873, 896, 928, 929, 945, 955, 974, 988, 1005, 1011, 1026, 1058, 1071, 1088, 1124, 1128, 1142, 1151, 1158, 1176, 1185, 1200, 1216, 1219, 1237, 1247, 1254, 1264, 1277, 1289, 1294, 1307, 1328, 1334, 1354, 1361, 1378, 1382, 1388, 1394, 1403, 1410, 1422, 1472, 1476, 1484, 1487, 1491, 1492, 1497, 1509, 1511, 1514, 1768, 2678, 2938, 2985, 3021, 3027, 3028, 3041, 3046, 3052, 3065, 3066, 3071, 3078, 3088, 3090, 3101, 3110, 3116, 3132, 3163, 3550, 3564
Zero-point energy: 9.292 eV
Entropy at 298.15 K (vibrations below 60 cm^-1 counted as 60): 535.7 J/(mol K)
Rotational constants (GHz): 0.873, 0.273, 0.243

39
CC(=O)[C@H]1CN[C@]2(S)[C@@H](C1)NCC[C@@H]1CC[C@H]12 C13H22N2OS
C -0.297 0.857 0.022
C 0.953 0.671 2.234
H -0.325 -2.607 -4.053
H 2.889 1.246 4.311
H -2.305 0.123 -3.519
C -0.499 -0.763 -2.741
C -0.377 -2.679 -1.782
H 1.934 -0.182 4.658
H 0.544 -2.139 1.096
S 1.990 -0.600 -0.605
C 0.181 -0.588 -0.186
H -1.914 -2.333 -3.306
H 1.411 2.009 0.609
C -0.838 -2.205 -3.182
H 1.932 0.401 -1.495
C 0.894 1.361 3.584
C 1.897 0.906 4.612
N -0.290 1.618 -1.222
N -0.036 -1.314 1.053
H 0.310 -1.226 3.096
C 0.016 -0.548 2.295
H -0.925 -3.487 -1.304
H -0.173 2.593 -0.990
C 0.524 1.586 1.084
H -0.986 -0.184 2.538
H -1.329 0.751 0.393
C -1.312 0.440 -3.188
H -1.689 -1.172 -0.974
H -0.075 2.405 1.485
H 0.690 -2.900 -1.780
H -1.741 2.429 -2.483
H 1.650 1.318 5.586
C -1.488 1.458 -2.057
H -0.829 0.918 -4.041
O 0.064 2.209 3.833
H -2.338 1.158 -1.431
H 0.560 -0.592 -2.932
C -0.641 -1.244 -1.287
H 1.967 0.306 2.068

CC(=O)[C@H]1CN[C@H]2[C@@H](N)CN[C@]23CCCCC[C@@]13Br, C14H24BrN3O:

Frequencies (harmonic, cm-1): 20, 75, 85, 96, 122, 140, 156, 165, 169, 182, 206, 222, 238, 252, 284, 294, 305, 326, 344, 349, 378, 396, 418, 471, 487, 502, 554, 559, 597, 639, 663, 688, 718, 758, 778, 798, 817, 852, 872, 886, 899, 900, 916, 935, 944, 956, 978, 986, 1000, 1018, 1031, 1046, 1058, 1078, 1091, 1102, 1118, 1121, 1148, 1157, 1172, 1175, 1187, 1202, 1216, 1232, 1245, 1259, 1267, 1279, 1290, 1300, 1324, 1330, 1341, 1352, 1362, 1372, 1378, 1384, 1389, 1397, 1402, 1404, 1406, 1447, 1467, 1470, 1482, 1484, 1493, 1493, 1503, 1511, 1516, 1523, 1529, 1680, 1752, 3010, 3026, 3034, 3038, 3044, 3044, 3046, 3054, 3060, 3064, 3065, 3074, 3078, 3084, 3095, 3100, 3103, 3107, 3129, 3166, 3479, 3496, 3525, 3575
Zero-point energy: 10.344 eV
Entropy at 298.15 K (vibrations below 60 cm^-1 counted as 60): 568.3 J/(mol K)
Rotational constants (GHz): 0.359, 0.315, 0.269

43
CC(=O)[C@H]1CN[C@H]2[C@@H](N)CN[C@]23CCCCC[C@@]13Br C14H24BrN3O
H 4.271 1.539 -1.019
Br -0.421 -2.382 -1.709
C -0.043 0.768 -2.518
H -0.200 1.387 0.688
C 1.666 0.212 -0.896
H 0.784 2.022 -1.185
H -3.438 1.604 -2.632
H 1.631 2.471 1.130
H 2.336 -1.511 0.841
H -2.082 -0.161 0.920
C -1.581 -2.170 1.445
H -0.886 -2.356 3.463
C 1.249 -1.592 0.858
C -3.394 1.603 -1.542
H 2.979 2.494 -1.154
C -1.204 0.275 -1.632
H -1.194 -3.074 0.969
C 1.759 1.391 1.198
H 2.125 -0.553 -1.527
H -2.698 -1.365 -0.210
H 3.348 0.132 0.447
C -0.685 -1.722 2.598
C 0.643 -0.386 0.104
C 2.673 0.889 0.055
N 3.511 1.945 -0.489
H -3.955 0.731 -1.203
H 0.282 -0.059 -3.149
H 1.298 -0.977 2.921
H -0.391 1.567 -3.174
C -1.830 -1.088 0.394
N 0.452 0.716 1.073
H 1.029 -2.506 0.314
N 1.093 1.242 -1.758
H -1.913 -0.268 -2.258
H -0.974 -0.708 2.874
C -0.703 -0.747 -0.576
H -2.557 -2.436 1.853
H -3.836 2.513 -1.148
C 0.823 -1.750 2.318
O -1.448 2.349 -0.413
C -1.963 1.484 -1.096
H 1.233 -2.705 2.656
H 2.211 1.179 2.168